# Conformers (computed, isolated molecules, atoms numbered as in the SMILES, hydrogens last, from a machine-learned potential, ±0.1 kcal/mol)

## C=C(C)C[C@@](O)(OC)[S@@](C)=O

conformer,shape,energy above the lowest (kcal/mol)
1,C1-C2-C4-C5 16°; C2-C4-C5-O6 169°; C4-C5-O6-H19 -145°; C4-C5-O7-C8 -173°; C4-C5-S9-C10 38°; hydrogen bond O6-H···O11 1.79 Å,0.00
2,C1-C2-C4-C5 12°; C2-C4-C5-O6 174°; C4-C5-O6-H19 -155°; C4-C5-O7-C8 -61°; C4-C5-S9-C10 40°; hydrogen bond O6-H···O11 1.87 Å,0.32
3,C1-C2-C4-C5 -121°; C2-C4-C5-O6 -76°; C4-C5-O6-H19 -145°; C4-C5-O7-C8 -174°; C4-C5-S9-C10 42°; hydrogen bond O6-H···O11 1.83 Å,0.55
4,C1-C2-C4-C5 121°; C2-C4-C5-O6 -166°; C4-C5-O6-H19 -158°; C4-C5-O7-C8 -69°; C4-C5-S9-C10 44°; hydrogen bond O6-H···O11 1.86 Å,1.24
5,C1-C2-C4-C5 -128°; C2-C4-C5-O6 -77°; C4-C5-O6-H19 -159°; C4-C5-O7-C8 55°; C4-C5-S9-C10 48°; hydrogen bond O6-H···O11 1.93 Å,1.88

## C=C(C)C[C@@](O)(OC)[S@](C)=O

conformer,shape,energy above the lowest (kcal/mol)
1,C1-C2-C4-C5 -105°; C2-C4-C5-O6 177°; C4-C5-O6-H19 -83°; C4-C5-O7-C8 -70°; C4-C5-S9-C10 -173°; hydrogen bond O6-H···O11 1.95 Å,0.00
2,C1-C2-C4-C5 120°; C2-C4-C5-O6 74°; C4-C5-O6-H19 -153°; C4-C5-O7-C8 -160°; C4-C5-S9-C10 -88°; hydrogen bond O6-H···O11 1.97 Å,0.13
3,C1-C2-C4-C5 123°; C2-C4-C5-O6 -162°; C4-C5-O6-H19 -88°; C4-C5-O7-C8 -68°; C4-C5-S9-C10 -168°; hydrogen bond O6-H···O11 1.88 Å,0.50
4,C1-C2-C4-C5 120°; C2-C4-C5-O6 76°; C4-C5-O6-H19 -160°; C4-C5-O7-C8 -67°; C4-C5-S9-C10 -89°; hydrogen bond O6-H···O11 2.00 Å,1.13
5,C1-C2-C4-C5 79°; C2-C4-C5-O6 174°; C4-C5-O6-H19 -153°; C4-C5-O7-C8 -75°; C4-C5-S9-C10 -99°; hydrogen bond O6-H···O11 1.91 Å,1.39

## C=C(C)C[C@@](O)(OC)[N+](=O)[O-]

conformer,shape,energy above the lowest (kcal/mol)
1,C1-C2-C4-C5 93°; C2-C4-C5-O6 55°; C4-C5-O6-H19 -119°; C4-C5-O7-C8 -178°; C4-C5-N9-O10 123°; hydrogen bond O6-H···O10 1.86 Å,0.00
2,C1-C2-C4-C5 116°; C2-C4-C5-O6 -53°; C4-C5-O6-H19 -124°; C4-C5-O7-C8 -177°; C4-C5-N9-O10 126°; hydrogen bond O6-H···O10 1.87 Å,1.62
3,C1-C2-C4-C5 86°; C2-C4-C5-O6 173°; C4-C5-O6-H19 -78°; C4-C5-O7-C8 -174°; C4-C5-N9-O10 82°; hydrogen bond O6-H···O10 2.07 Å,2.44
4,C1-C2-C4-C5 95°; C2-C4-C5-O6 49°; C4-C5-O6-H19 -164°; C4-C5-O7-C8 46°; C4-C5-N9-O10 -38°,2.49
5,C1-C2-C4-C5 1°; C2-C4-C5-O6 -61°; C4-C5-O6-H19 -119°; C4-C5-O7-C8 -180°; C4-C5-N9-O10 123°; hydrogen bond O6-H···O10 1.85 Å,2.73